# Acidities (calculated, gas phase, 298.15 K, ±1.9 kJ/mol)

## C#CC(C=O)C=CO

ion formed: atom | deprotonation enthalpy (kJ/mol)
C#C[C-](C=O)C=CO: C | 1361.1
C#CC(C=O)C=C[O-]: O | 1423.8
[C-]#CC(C=O)C=CO: C | 1494.8

## C#CC=CCC=O

C#CC=C[CH-]C=O: C | 1427.6
[C-]#CC=CCC=O: C | 1542.0

## C#CCC(C=C)C=O

C#CC[C-](C=C)C=O: C | 1445.9
[C-]#CCC(C=C)C=O: C | 1556.1

## C=CC(Br)C=O

C=C[C-](Br)C=O: C | 1421.7

## C=CC(C#CC)C=O

C=C[C-](C#CC)C=O: C | 1412.7

## C=CC(C#N)C=O

C=C[C-](C#N)C=O: C | 1348.6